Computed heats of reaction (isolated molecules, 298.15 K, machine-learned potential, ±0.7 kcal/mol):

reaction: heat of reaction (kcal/mol)
C=Cc1ccc(Br)nc1 + methane, C -> ethylene, C=C + Cc1ccc(Br)nc1: 6.7
C=Cc1ccc(Br)nc1 + chlorine, ClCl -> C=Cc1cnc(Br)c(Cl)c1 + hydrogen chloride, Cl: -26.5
C=Cc1ccc(Br)nc1 + hydrogen bromide, Br -> CC(Br)c1ccc(Br)nc1: -16.0
C=Cc1ccc(Br)nc1 + 1,3-butadiene, C=CC=C -> Brc1ccc(C2CC=CCC2)cn1: -37.9
C=Cc1ccc(Br)nc1 + chlorine, ClCl -> C=Cc1ccc(Br)nc1Cl + hydrogen chloride, Cl: -29.3
C=Cc1ccc(Br)nc1 + hydrogen chloride, Cl -> CC(Cl)c1ccc(Br)nc1: -13.8
C=Cc1ccc(Br)nc1 + water, O -> CC(O)c1ccc(Br)nc1: -9.7
C=Cc1ccc(Br)nc1 + water, O -> OCCc1ccc(Br)nc1: -7.1
C=Cc1ccc(C#N)nc1 + hydrogen bromide, Br -> N#Cc1ccc(CCBr)cn1: -14.7
C=Cc1ccc(C#N)nc1 + nitric acid, O[N+](=O)[O-] -> C=Cc1ccc(C#N)nc1[N+](=O)[O-] + water, O: -23.5
C=Cc1ccc(C#N)nc1 + water, O -> N#Cc1ccc(CCO)cn1: -7.3
C=Cc1ccc(C#N)nc1 + water, O -> C=Cc1ccc(C(N)=O)nc1: -24.6
C=Cc1ccc(C#N)nc1 + nitric acid, O[N+](=O)[O-] -> C=Cc1cnc(C#N)c([N+](=O)[O-])c1 + water, O: -21.6
C=Cc1ccc(C#N)nc1 + 1,3-butadiene, C=CC=C -> N#Cc1ccc(C2CC=CCC2)cn1: -37.8
C=Cc1ccc(C#N)nc1 + water, O -> CC(O)c1ccc(C#N)nc1: -9.7
C=Cc1ccc(C#N)nc1 + bromine, BrBr -> N#Cc1ccc(C(Br)CBr)cn1: -25.2
C=Cc1ccc(C(C)(C)C)cn1 + chlorine, ClCl -> C=Cc1cc(Cl)c(C(C)(C)C)cn1 + hydrogen chloride, Cl: -26.5
C=Cc1ccc(C(C)(C)C)cn1 + nitric acid, O[N+](=O)[O-] -> C=Cc1cc([N+](=O)[O-])c(C(C)(C)C)cn1 + water, O: -22.8
C=Cc1ccc(C(C)(C)C)cn1 + 1,3-butadiene, C=CC=C -> CC(C)(C)c1ccc(C2CC=CCC2)nc1: -37.8
C=Cc1ccc(C(C)(C)C)cn1 + chlorine, ClCl -> C=Cc1ccc(C(C)(C)CCl)cn1 + hydrogen chloride, Cl: -28.3
C=Cc1ccc(C(C)(C)C)cn1 + hydrogen bromide, Br -> CC(Br)c1ccc(C(C)(C)C)cn1: -16.1
C=Cc1ccc(C(C)(C)C)cn1 + bromine, BrBr -> CC(C)(C)c1ccc(C(Br)CBr)nc1: -27.2
C=Cc1ccc(C(C)(C)C)cn1 + chlorine, ClCl -> C=Cc1ncc(C(C)(C)C)cc1Cl + hydrogen chloride, Cl: -28.4
C=Cc1ccc(C(C)(C)C)cn1 + hydrogen, [H][H] -> CCc1ccc(C(C)(C)C)cn1: -28.2
C=Cc1ccc(C(C)(C)C)nc1 + methane, C -> ethylene, C=C + Cc1ccc(C(C)(C)C)nc1: 6.9
C=Cc1ccc(C(C)(C)C)nc1 + chlorine, ClCl -> C=Cc1ccc(C(C)(C)CCl)nc1 + hydrogen chloride, Cl: -29.4
C=Cc1ccc(C(C)(C)C)nc1 + hydrogen bromide, Br -> CC(C)(C)c1ccc(CCBr)cn1: -14.8
C=Cc1ccc(C(C)(C)C)nc1 + bromine, BrBr -> CC(C)(C)c1ccc(C(Br)CBr)cn1: -25.8
C=Cc1ccc(C(C)(C)C)nc1 + water, O -> CC(O)c1ccc(C(C)(C)C)nc1: -8.9
C=Cc1ccc(C(C)(C)C)nc1 + chlorine, ClCl -> C=Cc1ccc(C(C)(C)C)nc1Cl + hydrogen chloride, Cl: -30.8
C=Cc1ccc(C(C)(C)C)nc1 + hydrogen chloride, Cl -> CC(Cl)c1ccc(C(C)(C)C)nc1: -14.0
C=Cc1ccc(C(C)(C)C)nc1 + chlorine, ClCl -> C=Cc1cnc(C(C)(C)C)c(Cl)c1 + hydrogen chloride, Cl: -25.0
C=Cc1ccc(C(C)C)cn1 + chlorine, ClCl -> C=Cc1ccc(C(C)CCl)cn1 + hydrogen chloride, Cl: -28.5
C=Cc1ccc(C(C)C)cn1 + nitric acid, O[N+](=O)[O-] -> C=Cc1ncc(C(C)C)cc1[N+](=O)[O-] + water, O: -25.6
C=Cc1ccc(C(C)C)cn1 + hydrogen bromide, Br -> CC(C)c1ccc(CCBr)nc1: -15.6
C=Cc1ccc(C(C)C)cn1 + hydrogen chloride, Cl -> CC(C)c1ccc(C(C)Cl)nc1: -14.1
C=Cc1ccc(C(C)C)cn1 + hydrogen, [H][H] -> CCc1ccc(C(C)C)cn1: -28.2
C=Cc1ccc(C(C)C)cn1 + water, O -> CC(C)c1ccc(CCO)nc1: -8.9
C=Cc1ccc(C(C)C)cn1 + chlorine, ClCl -> C=Cc1ccc(C(C)(C)Cl)cn1 + hydrogen chloride, Cl: -30.8
C=Cc1ccc(C(C)C)cn1 + water, O -> CC(C)c1ccc(C(C)O)nc1: -11.6
C=Cc1ccc(C(C)C)nc1 + water, O -> CC(C)c1ccc(CCO)cn1: -7.2
C=Cc1ccc(C(C)C)nc1 + hydrogen bromide, Br -> CC(C)c1ccc(CCBr)cn1: -14.8
C=Cc1ccc(C(C)C)nc1 + nitric acid, O[N+](=O)[O-] -> C=Cc1cnc(C(C)C)c([N+](=O)[O-])c1 + water, O: -26.1
C=Cc1ccc(C(C)C)nc1 + water, O -> CC(C)c1ccc(C(C)O)cn1: -9.7
C=Cc1ccc(C(C)C)nc1 + chlorine, ClCl -> C=Cc1ccc(C(C)(C)Cl)nc1 + hydrogen chloride, Cl: -31.1
C=Cc1ccc(C(C)C)nc1 + methane, C -> C=Cc1ccc(CC)nc1 + ethane, CC: 4.7
C=Cc1ccc(C(C)C)nc1 + chlorine, ClCl -> C=Cc1cnc(C(C)C)cc1Cl + hydrogen chloride, Cl: -28.9
C=Cc1ccc(C(C)C)nc1 + 1,3-butadiene, C=CC=C -> CC(C)c1ccc(C2CC=CCC2)cn1: -37.5